## Electron affinities of radicals (computed, gas phase, 298.15 K, ±0.02 eV)

| radical | anion | electron affinity (eV) |
| --- | --- | --- |
| [CH2]C(=O)NC(O)C(=O)OCCO | [CH2-]C(=O)NC(O)C(=O)OCCO | 2.524 |
| CC(=O)[N]C(O)C(=O)OCCO | CC(=O)[N-]C(O)C(=O)OCCO | 3.572 |
| CC(=O)N[C](O)C(=O)OCCO | CC(=O)N[C-](O)C(=O)OCCO | 1.774 |
| CC(=O)NC([O])C(=O)OCCO | CC(=O)NC([O-])C(=O)OCCO | 3.191 |
| CSC1Cc2nsnc2CC1([O])C(N)(N)OCc1ncns1 | CSC1Cc2nsnc2CC1([O-])C(N)(N)OCc1ncns1 | 3.346 |
| CCc1cc(CC)cc([N]C(C)=O)c1 | CCc1cc(CC)cc([N-]C(C)=O)c1 | 2.612 |
| [CH2]C(=O)Nc1cc(CC)cc(CC)c1 | [CH2-]C(=O)Nc1cc(CC)cc(CC)c1 | 1.902 |